**Calculated reaction enthalpies from bond strengths (isolated molecules, 298.15 K, bond dissociation enthalpies in kJ/mol, from a machine-learned potential, ±2 kJ/mol)**

C=C(C)C[N+](=O)[O-] + hydrogen sulfide (S) → C=C(C)CS + O=[NH+][O-]
Broken: C-N in C=C(C)C[N+](=O)[O-] 199, S-H in hydrogen sulfide (S) 380
Formed: C-S in C=C(C)CS 260, N-H in O=[NH+][O-] 294
ΔH = 579 - 554 = 25 kJ/mol

C=Cc1ncccc1F + methane (C) → C=Cc1ncccc1C + hydrogen fluoride (F)
Broken: C-F in C=Cc1ncccc1F 523, C-H in methane (C) 438
Formed: C-C in C=Cc1ncccc1C 429, F-H in hydrogen fluoride (F) 570
ΔH = 961 - 999 = -38 kJ/mol